Computed positions (Å), relaxed molecules. Atoms in no particular order

C1: at (0.698, -0.637, 0.176)
H2: at (2.312, 0.435, -0.835)
H3: at (-0.519, -1.696, 3.337)
H4: at (-0.963, -1.602, -0.916)
H5: at (0.193, -0.136, -2.518)
C6: at (0.421, 1.454, -1.088)
H7: at (-1.415, -0.195, 0.056)
O8: at (-0.399, 0.145, 2.280)
C9: at (-0.403, 0.350, -1.740)
H10: at (0.880, 2.125, -1.811)
H11: at (-0.236, 2.044, -0.444)
H12: at (1.497, -0.769, 2.213)
S13: at (-1.895, 0.885, -2.610)
C14: at (-0.638, -0.618, -0.584)
C15: at (-0.620, -1.270, 2.348)
H16: at (1.762, 1.241, 0.627)
H17: at (-2.495, 1.424, -1.541)
H18: at (1.291, -1.498, -0.139)
H19: at (-1.456, -1.627, 1.759)
C20: at (0.556, -0.729, 1.672)
C21: at (1.430, 0.673, -0.242)

Bonds of each atom but hydrogen, with their lengths:
C1: C14 1.537, H18 1.092, C20 1.506, C21 1.558
C6: C9 1.524, H10 1.088, H11 1.093, C21 1.531
O8: C15 1.434, C20 1.430
C9: H5 1.094, C6 1.524, S13 1.808, C14 1.526
S13: C9 1.808, H17 1.339
C14: C1 1.537, H4 1.088, H7 1.092, C9 1.526
C15: H3 1.082, O8 1.434, H19 1.083, C20 1.460
C20: C1 1.506, O8 1.430, H12 1.086, C15 1.460
C21: C1 1.558, H2 1.089, C6 1.531, H16 1.090

SMILES: S[C@H]1CC[C@@H]([C@@H]2CO2)C1

Atoms in the order of the SMILES: S13, C9, C6, C21, C1, C20, C15, O8, C14


C1: at (0.688, 1.867, -2.835)
H2: at (-2.691, -1.580, 2.672)
C3: at (1.149, -0.346, -2.003)
H4: at (1.831, -1.179, -1.891)
C5: at (-0.588, 1.799, -2.281)
H6: at (0.293, -2.309, -0.534)
H7: at (1.482, -1.102, 2.520)
H8: at (-1.268, 2.633, -2.388)
H9: at (2.548, 0.836, -3.123)
F10: at (2.843, 0.879, 1.545)
H11: at (1.136, 1.186, 0.530)
H12: at (1.036, 1.323, 2.306)
H13: at (-2.567, -0.251, 3.864)
C14: at (-0.557, -1.633, -0.656)
O15: at (-0.915, -0.510, 2.753)
C16: at (1.462, 0.759, 1.478)
N17: at (-1.157, -1.276, 0.626)
C18: at (-0.397, -0.884, 1.563)
H19: at (-1.977, 0.616, -1.149)
C20: at (-0.989, 0.664, -1.590)
C21: at (1.096, -0.710, 1.580)
H22: at (1.003, 2.754, -3.366)
C23: at (1.555, 0.790, -2.698)
H24: at (-1.315, -2.179, -1.218)
H25: at (-2.796, 0.097, 2.125)
C26: at (-2.336, -0.568, 2.853)
H27: at (1.556, -1.251, 0.758)
C28: at (-0.122, -0.419, -1.441)

Bonds of each atom but hydrogen, with their lengths:
C1: C5 1.393, H22 1.081, C23 1.389
C3: H4 1.082, C23 1.392, C28 1.392
C5: C1 1.393, H8 1.081, C20 1.388
F10: C16 1.388
C14: H6 1.093, N17 1.460, H24 1.090, C28 1.510
O15: C18 1.351, C26 1.426
C16: F10 1.388, H11 1.090, H12 1.089, C21 1.517
N17: C14 1.460, C18 1.269
C18: O15 1.351, N17 1.269, C21 1.503
C20: C5 1.388, H19 1.083, C28 1.395
C21: H7 1.089, C16 1.517, C18 1.503, H27 1.086
C23: C1 1.389, C3 1.392, H9 1.081
C26: H2 1.088, H13 1.084, O15 1.426, H25 1.088
C28: C3 1.392, C14 1.510, C20 1.395

Double bond: N17=C18
Aromatic bonds: C1:C5, C1:C23, C3:C23, C3:C28, C5:C20, C20:C28

SMILES: CO/C(CCF)=N/Cc1ccccc1

Atoms in the order of the SMILES: C26, O15, C18, C21, C16, F10, N17, C14, C28, C20, C5, C1, C23, C3


C1: at (0.957, 0.464, 2.733)
O2: at (1.491, 1.672, 2.205)
H3: at (-1.283, 2.355, -3.386)
C4: at (-1.500, -1.540, -1.245)
H5: at (-0.509, 0.788, -3.656)
H6: at (-1.301, -3.614, -0.727)
H7: at (0.678, 0.889, -0.352)
H8: at (-2.556, 2.799, -1.247)
C9: at (0.881, -1.171, 0.165)
C10: at (-2.023, 1.977, -0.770)
C11: at (-0.765, 1.529, -2.899)
H12: at (0.806, -3.288, 0.523)
H13: at (-2.424, -1.688, -1.791)
H14: at (-2.553, 0.547, -2.268)
H15: at (-0.009, 0.341, 2.248)
C16: at (-0.955, -0.263, -1.154)
H17: at (2.306, 1.867, 2.672)
H18: at (2.793, -1.814, 0.860)
H19: at (-1.136, 2.389, -0.287)
C20: at (2.132, -0.953, 0.970)
H21: at (1.346, -1.626, 2.867)
H22: at (-2.661, 1.554, 0.004)
C23: at (-1.636, 0.920, -1.803)
C24: at (-0.869, -2.626, -0.643)
H25: at (0.780, 0.561, 3.809)
C26: at (0.314, -2.442, 0.059)
H27: at (2.786, -0.627, 2.997)
H28: at (0.165, 1.917, -2.480)
H29: at (2.664, -0.082, 0.585)
C30: at (0.238, -0.097, -0.446)
C31: at (1.840, -0.740, 2.459)

Bonds of each atom but hydrogen, with their lengths:
C1: O2 1.422, H15 1.088, H25 1.095, C31 1.518
O2: C1 1.422, H17 0.959
C4: H13 1.083, C16 1.391, C24 1.393
C9: C20 1.504, C26 1.396, C30 1.393
C10: H8 1.090, H19 1.091, H22 1.089, C23 1.528
C11: H3 1.090, H5 1.090, C23 1.527, H28 1.091
C16: C4 1.391, C23 1.511, C30 1.397
C20: C9 1.504, H18 1.091, H29 1.091, C31 1.532
C23: C10 1.528, C11 1.527, H14 1.094, C16 1.511
C24: C4 1.393, H6 1.082, C26 1.388
C26: C9 1.396, H12 1.083, C24 1.388
C30: H7 1.084, C9 1.393, C16 1.397
C31: C1 1.518, C20 1.532, H21 1.093, H27 1.094

Aromatic bonds: C4:C16, C4:C24, C9:C26, C9:C30, C16:C30, C24:C26

SMILES: CC(C)c1cccc(CCCO)c1

Atoms in the order of the SMILES: C11, C23, C10, C16, C4, C24, C26, C9, C20, C31, C1, O2, C30


C1: at (-0.842, -3.411, -0.965)
C2: at (1.756, 0.786, -1.410)
C3: at (-0.733, -0.120, 0.852)
C4: at (0.241, 0.918, -1.280)
H5: at (-0.369, -4.162, -1.578)
H6: at (-0.226, 0.072, -1.779)
H7: at (-1.071, 1.443, 3.850)
H8: at (3.597, 1.869, -1.456)
S9: at (-2.551, -2.169, 0.464)
C10: at (-1.018, -1.412, 0.211)
C11: at (-1.077, 0.070, 2.193)
C12: at (-0.218, 2.282, 2.064)
H13: at (-0.082, 1.851, -1.740)
H14: at (0.008, 3.244, 2.504)
C15: at (-0.820, 1.280, 2.813)
C16: at (2.531, 2.070, -1.471)
C17: at (-0.214, -2.197, -0.574)
O18: at (2.290, -0.302, -1.443)
H19: at (2.263, 2.602, -2.385)
H20: at (-2.810, -4.335, -0.619)
N21: at (0.106, 2.136, 0.780)
H22: at (-1.530, -0.745, 2.741)
C23: at (-2.111, -3.529, -0.474)
H24: at (0.792, -1.914, -0.847)
H25: at (2.235, 2.704, -0.634)
C26: at (-0.148, 0.968, 0.177)

Bonds of each atom but hydrogen, with their lengths:
C1: H5 1.079, C17 1.422, C23 1.366
C2: C4 1.526, C16 1.501, O18 1.212
C3: C10 1.470, C11 1.397, C26 1.408
C4: C2 1.526, H6 1.088, H13 1.089, C26 1.509
S9: C10 1.728, C23 1.710
C10: C3 1.470, S9 1.728, C17 1.371
C11: C3 1.397, C15 1.384, H22 1.082
C12: H14 1.082, C15 1.388, N21 1.332
C15: H7 1.079, C11 1.384, C12 1.388
C16: C2 1.501, H8 1.085, H19 1.091, H25 1.091
C17: C1 1.422, C10 1.371, H24 1.080
O18: C2 1.212
N21: C12 1.332, C26 1.339
C23: C1 1.366, S9 1.710, H20 1.077
C26: C3 1.408, C4 1.509, N21 1.339

Double bond: C2=O18
Aromatic bonds: C1:C17, C1:C23, C3:C11, C3:C26, S9:C10, S9:C23, C10:C17, C11:C15, C12:C15, C12:N21, N21:C26

SMILES: CC(=O)Cc1ncccc1-c1cccs1

Atoms in the order of the SMILES: C16, C2, O18, C4, C26, N21, C12, C15, C11, C3, C10, C17, C1, C23, S9